# Conformers, calculated (isolated molecules, atoms numbered as in the SMILES, hydrogens last, from a machine-learned potential, ±0.1 kcal/mol)

## C=CCc1c(SCOc2ncn[nH]2)nnn1COC

conformer: shape | relative energy (kcal/mol)
1: C1-C2-C3-C4 120°; C2-C3-C4-C5 105°; C4-C5-S6-C7 101°; C5-S6-C7-O8 56°; S6-C7-O8-C9 64°; hydrogen bond N13-H···N14 2.15 Å | 0.00
2: C1-C2-C3-C4 -111°; C2-C3-C4-C5 -74°; C4-C5-S6-C7 101°; C5-S6-C7-O8 55°; S6-C7-O8-C9 64°; hydrogen bond N13-H···N14 2.15 Å | 1.04
3: C1-C2-C3-C4 125°; C2-C3-C4-C5 118°; C4-C5-S6-C7 -104°; C5-S6-C7-O8 136°; S6-C7-O8-C9 -76° | 1.64
4: C1-C2-C3-C4 112°; C2-C3-C4-C5 75°; C4-C5-S6-C7 -105°; C5-S6-C7-O8 170°; S6-C7-O8-C9 -83° | 3.94
5: C1-C2-C3-C4 -3°; C2-C3-C4-C5 98°; C4-C5-S6-C7 -73°; C5-S6-C7-O8 -65°; S6-C7-O8-C9 166° | 5.10

## CC(=O)Nc1cccc(C(=O)CC(F)(F)F)c1

1: C1-C2-N4-C5 -178°; C2-N4-C5-C6 179°; C8-C9-C10-O11 1°; C9-C10-C12-C13 180°; C10-C12-C13-F14 -61° | 0.00
2: C1-C2-N4-C5 178°; C2-N4-C5-C6 1°; C8-C9-C10-O11 -180°; C9-C10-C12-C13 -180°; C10-C12-C13-F14 -61° | 0.07
3: C1-C2-N4-C5 -178°; C2-N4-C5-C6 -1°; C8-C9-C10-O11 178°; C9-C10-C12-C13 -88°; C10-C12-C13-F14 -58° | 0.24
4: C1-C2-N4-C5 -178°; C2-N4-C5-C6 0°; C8-C9-C10-O11 -179°; C9-C10-C12-C13 89°; C10-C12-C13-F14 58° | 0.26
5: C1-C2-N4-C5 177°; C2-N4-C5-C6 -169°; C8-C9-C10-O11 6°; C9-C10-C12-C13 86°; C10-C12-C13-F14 -64° | 0.42

## O=Cc1cccc(Cc2ccccc2)c1F

1: O1-C2-C3-C4 0°; C6-C7-C8-C9 2°; C7-C8-C9-C10 -93° | 0.00
2: O1-C2-C3-C4 0°; C6-C7-C8-C9 -98°; C7-C8-C9-C10 80° | 0.29
3: O1-C2-C3-C4 -1°; C6-C7-C8-C9 -105°; C7-C8-C9-C10 -126° | 0.31
4: O1-C2-C3-C4 -1°; C6-C7-C8-C9 -87°; C7-C8-C9-C10 95° | 0.34
5: O1-C2-C3-C4 0°; C6-C7-C8-C9 -81°; C7-C8-C9-C10 113° | 0.40

## C=CCCSCC(N)=O

1: C1-C2-C3-C4 113°; C2-C3-C4-S5 177°; C3-C4-S5-C6 61°; C4-S5-C6-C7 54°; S5-C6-C7-N8 50° | 0.00
2: C1-C2-C3-C4 131°; C2-C3-C4-S5 -54°; C3-C4-S5-C6 -52°; C4-S5-C6-C7 -57°; S5-C6-C7-N8 -47° | 0.10
3: C1-C2-C3-C4 137°; C2-C3-C4-S5 -63°; C3-C4-S5-C6 -74°; C4-S5-C6-C7 83°; S5-C6-C7-N8 26° | 0.26
4: C1-C2-C3-C4 -117°; C2-C3-C4-S5 -176°; C3-C4-S5-C6 -67°; C4-S5-C6-C7 81°; S5-C6-C7-N8 33° | 0.38
5: C1-C2-C3-C4 119°; C2-C3-C4-S5 61°; C3-C4-S5-C6 63°; C4-S5-C6-C7 58°; S5-C6-C7-N8 43° | 0.43

## c1noc(CO[C@@H]2C[C@@H]3CCC[C@H]4CCC[C@@]43C2)n1

1: O3-C4-C5-O6 -70°; C4-C5-O6-C7 -66°; C5-O6-C7-C8 -152° | 0.00
2: O3-C4-C5-O6 58°; C4-C5-O6-C7 75°; C5-O6-C7-C8 -76° | 0.26
3: O3-C4-C5-O6 81°; C4-C5-O6-C7 76°; C5-O6-C7-C8 -164° | 0.52
4: O3-C4-C5-O6 92°; C4-C5-O6-C7 -67°; C5-O6-C7-C8 -152° | 0.57
5: O3-C4-C5-O6 69°; C4-C5-O6-C7 -173°; C5-O6-C7-C8 -164° | 0.97

## c1noc(CO[C@@H]2C[C@@H]3CCC[C@H]4CCC[C@]43C2)n1

1: O3-C4-C5-O6 61°; C4-C5-O6-C7 73°; C5-O6-C7-C8 -82°; C8 on C9 axial; C14 on C13 equatorial; C16 on C17 axial; C18 on C17 equatorial | 0.00
2: O3-C4-C5-O6 -55°; C4-C5-O6-C7 -63°; C5-O6-C7-C8 -68°; C8 on C9 axial; C14 on C13 equatorial; C16 on C17 axial; C18 on C17 equatorial | 0.22
3: O3-C4-C5-O6 58°; C4-C5-O6-C7 -179°; C5-O6-C7-C8 -73°; C8 on C9 axial; C14 on C13 equatorial; C16 on C17 axial; C18 on C17 equatorial | 0.76
4: O3-C4-C5-O6 64°; C4-C5-O6-C7 66°; C5-O6-C7-C8 -177°; C8 on C9 equatorial; C14 on C13 axial; C16 on C17 equatorial; C18 on C17 axial | 0.77
5: O3-C4-C5-O6 -59°; C4-C5-O6-C7 178°; C5-O6-C7-C8 -174°; C8 on C9 equatorial; C14 on C13 axial; C16 on C17 equatorial; C18 on C17 axial | 0.90